Geometry (calculated, gas phase, Å, at the energy minimum)

36
C11H19FN2O2S
H -0.3433 -0.9901 -0.4639
C -0.5371 -0.5404 -3.6523
O -1.7055 0.3038 1.9166
H -1.6269 2.6477 1.9027
C -0.2905 1.6013 0.5033
S -1.6929 3.3498 -0.4533
H 1.7386 -1.6509 0.2641
H -1.2748 -3.2236 2.8914
O 1.8552 -2.0551 2.8278
F -1.7477 0.8229 -1.2799
C 0.6407 -0.3853 -3.0500
N 1.2855 -0.9079 0.7795
H 1.4892 0.4521 -1.2935
H -1.3183 0.2026 -3.5967
H 0.9174 -2.2870 2.9813
H 0.7558 2.8579 -1.8150
C -0.8981 -2.2234 1.1520
H -1.4632 -1.6080 3.0016
H -1.9156 -2.1882 0.7520
H -0.1714 3.5907 1.4623
C 1.1241 0.7998 -2.2651
C -0.8018 0.3038 1.1098
C -0.8372 1.8162 -0.9367
H 1.3722 -1.1819 -3.1459
C -0.1616 -0.9915 0.6170
H -0.4088 -3.1052 0.7366
C 0.1674 1.9735 -2.0582
C 1.8276 -0.8459 2.1214
N -0.8781 -2.3363 2.6125
H -0.7485 -1.4381 -4.2150
C -0.9016 2.8623 1.1245
H -0.3813 2.2065 -2.9737
H 2.0108 1.1833 -2.7775
H 1.2602 -0.0817 2.6661
H 2.8616 -0.5161 2.0456
H 0.7977 1.5824 0.5084
SMILES: C=CCC[C@]1(F)SC[C@H]1C(=O)[C@H](CN)NCO